# Computed conformers (isolated molecules, atoms numbered as in the SMILES, hydrogens last, ±0.4 kJ/mol)

## CS[C@@H](O)S[C@@]1(S)CSCC[C@@H](B(O)O)[C@@]1(NO)C(=O)O

| conformer | shape | ΔE (kJ/mol) |
| --- | --- | --- |
| 1 | C1-S2-C3-O4 51°; S2-C3-O4-H26 65°; S2-C3-S5-C6 146°; C3-S5-C6-S7 -63°; S5-C6-S7-H27 -40° | 0.0 |
| 2 | C1-S2-C3-O4 163°; S2-C3-O4-H26 63°; S2-C3-S5-C6 167°; C3-S5-C6-S7 84°; S5-C6-S7-H27 -38°; hydrogen bond N17-H···O4 2.16 Å | 3.8 |
| 3 | C1-S2-C3-O4 53°; S2-C3-O4-H26 174°; S2-C3-S5-C6 -82°; C3-S5-C6-S7 25°; S5-C6-S7-H27 4°; hydrogen bond O4-H···O18 1.79 Å | 10.0 |
| 4 | C1-S2-C3-O4 -58°; S2-C3-O4-H26 164°; S2-C3-S5-C6 157°; C3-S5-C6-S7 34°; S5-C6-S7-H27 -59°; hydrogen bond N17-H···O20 2.02 Å | 16.1 |
| 5 | C1-S2-C3-O4 162°; S2-C3-O4-H26 -55°; S2-C3-S5-C6 153°; C3-S5-C6-S7 -52°; S5-C6-S7-H27 -61°; hydrogen bond O18-H···O20 2.03 Å | 34.0 |

## CS[C@@H](O)S[C@@]1(S)CSCC[C@@H](B(O)O)[C@]1(NO)C(=O)O

| conformer | shape | ΔE (kJ/mol) |
| --- | --- | --- |
| 1 | C1-S2-C3-O4 -60°; S2-C3-O4-H26 72°; S2-C3-S5-C6 161°; C3-S5-C6-S7 -61°; S5-C6-S7-H27 152°; hydrogen bond O14-H···O18 1.91 Å | 0.0 |
| 2 | C1-S2-C3-O4 57°; S2-C3-O4-H26 -167°; S2-C3-S5-C6 144°; C3-S5-C6-S7 38°; S5-C6-S7-H27 73°; hydrogen bond N17-H···O14 2.13 Å | 7.0 |
| 3 | C1-S2-C3-O4 162°; S2-C3-O4-H26 -53°; S2-C3-S5-C6 155°; C3-S5-C6-S7 -67°; S5-C6-S7-H27 162°; hydrogen bond N17-H···O15 2.27 Å; hydrogen bond O21-H···O18 1.69 Å | 8.2 |
| 4 | C1-S2-C3-O4 60°; S2-C3-O4-H26 164°; S2-C3-S5-C6 113°; C3-S5-C6-S7 -51°; S5-C6-S7-H27 172°; hydrogen bond O15-H···O20 1.84 Å | 22.7 |
| 5 | C1-S2-C3-O4 162°; S2-C3-O4-H26 -59°; S2-C3-S5-C6 160°; C3-S5-C6-S7 11°; S5-C6-S7-H27 62° | 33.2 |

## CS[C@@H](O)S[C@@]1(S)CSCC[C@H](B(O)O)[C@@]1(NO)C(=O)O

| conformer | shape | ΔE (kJ/mol) |
| --- | --- | --- |
| 1 | C1-S2-C3-O4 -55°; S2-C3-O4-H26 -65°; S2-C3-S5-C6 175°; C3-S5-C6-S7 -45°; S5-C6-S7-H27 166° | 0.0 |
| 2 | C1-S2-C3-O4 162°; S2-C3-O4-H26 -54°; S2-C3-S5-C6 157°; C3-S5-C6-S7 -53°; S5-C6-S7-H27 -72°; hydrogen bond N17-H···O15 2.20 Å | 18.2 |
| 3 | C1-S2-C3-O4 -64°; S2-C3-O4-H26 -47°; S2-C3-S5-C6 159°; C3-S5-C6-S7 -61°; S5-C6-S7-H27 -45° | 20.4 |
| 4 | C1-S2-C3-O4 -64°; S2-C3-O4-H26 170°; S2-C3-S5-C6 102°; C3-S5-C6-S7 -169°; S5-C6-S7-H27 97°; hydrogen bond O18-H···O14 2.05 Å | 30.4 |
| 5 | C1-S2-C3-O4 53°; S2-C3-O4-H26 64°; S2-C3-S5-C6 150°; C3-S5-C6-S7 -54°; S5-C6-S7-H27 -65° | 32.8 |

## CSCN(C=O)CS(C)(=O)=O

| conformer | shape | ΔE (kJ/mol) |
| --- | --- | --- |
| 1 | C1-S2-C3-N4 152°; S2-C3-N4-C5 106°; C3-N4-C5-O6 179°; C3-N4-C7-S8 -85°; N4-C7-S8-C9 -67° | 0.0 |
| 2 | C1-S2-C3-N4 -67°; S2-C3-N4-C5 105°; C3-N4-C5-O6 4°; C3-N4-C7-S8 -81°; N4-C7-S8-C9 -62° | 0.9 |
| 3 | C1-S2-C3-N4 -70°; S2-C3-N4-C5 117°; C3-N4-C5-O6 178°; C3-N4-C7-S8 109°; N4-C7-S8-C9 103° | 2.3 |
| 4 | C1-S2-C3-N4 -62°; S2-C3-N4-C5 -70°; C3-N4-C5-O6 -177°; C3-N4-C7-S8 82°; N4-C7-S8-C9 69° | 2.4 |
| 5 | C1-S2-C3-N4 -68°; S2-C3-N4-C5 -40°; C3-N4-C5-O6 -176°; C3-N4-C7-S8 -89°; N4-C7-S8-C9 -67° | 3.5 |

## C[Si](C)(COC(F)(F)F)c1conc1C(=O)O

| conformer | shape | ΔE (kJ/mol) |
| --- | --- | --- |
| 1 | C1-Si2-C4-O5 -176°; Si2-C4-O5-C6 -177°; C4-O5-C6-F7 60°; C1-Si2-C10-C11 120°; N13-C14-C15-O16 178°; hydrogen bond O17-H···N13 2.13 Å | 0.0 |
| 2 | C1-Si2-C4-O5 55°; Si2-C4-O5-C6 179°; C4-O5-C6-F7 180°; C1-Si2-C10-C11 2°; N13-C14-C15-O16 -180°; hydrogen bond O17-H···N13 2.12 Å | 1.1 |
| 3 | C1-Si2-C4-O5 -179°; Si2-C4-O5-C6 -180°; C4-O5-C6-F7 59°; C1-Si2-C10-C11 120°; N13-C14-C15-O16 177° | 4.0 |
| 4 | C1-Si2-C4-O5 58°; Si2-C4-O5-C6 178°; C4-O5-C6-F7 60°; C1-Si2-C10-C11 3°; N13-C14-C15-O16 179° | 5.0 |
| 5 | C1-Si2-C4-O5 -62°; Si2-C4-O5-C6 179°; C4-O5-C6-F7 60°; C1-Si2-C10-C11 -116°; N13-C14-C15-O16 -180°; hydrogen bond O17-H···N13 2.13 Å | 5.3 |

## CP(C)/N=C/C=C\c1cccs1

| conformer | shape | ΔE (kJ/mol) |
| --- | --- | --- |
| 1 | C1-P2-N4-C5 -133°; N4-C5-C6-C7 -173°; C6-C7-C8-C9 35° | 0.0 |
| 2 | C1-P2-N4-C5 -132°; N4-C5-C6-C7 174°; C6-C7-C8-C9 -34° | 0.4 |
| 3 | C1-P2-N4-C5 153°; N4-C5-C6-C7 174°; C6-C7-C8-C9 -34° | 3.4 |
| 4 | C1-P2-N4-C5 75°; N4-C5-C6-C7 -173°; C6-C7-C8-C9 34° | 4.2 |